**Bonds broken and formed, computed (gas phase, 298.15 K, bond dissociation enthalpies in kcal/mol, ±0.5 kcal/mol)**

Cc1nc(O)cs1 + CCl → CC + Oc1csc(Cl)n1
Broken: C-C in Cc1nc(O)cs1 105.5, C-Cl in CCl 83.6
Formed: C-C in CC 90.0, C-Cl in Oc1csc(Cl)n1 93.9
ΔH = 189.1 - 183.9 = 5.2 kcal/mol

Cc1nc(S)cs1 + CCl → C + Sc1csc(CCl)n1
Broken: H-C in Cc1nc(S)cs1 88.1, C-Cl in CCl 83.6
Formed: H-C in C 104.7, C-Cl in Sc1csc(CCl)n1 67.8
ΔH = 171.7 - 172.5 = -0.8 kcal/mol

Cc1nccs1 + OO → Oc1nccs1 + CO
Broken: C-C in Cc1nccs1 104.5, O-O in OO 50.1
Formed: C-O in Oc1nccs1 113.1, C-O in CO 91.8
ΔH = 154.6 - 204.9 = -50.3 kcal/mol

Clc1csc(Br)n1 + [H][H] → Cl + Brc1nccs1
Broken: Cl-C in Clc1csc(Br)n1 96.6, H-H in [H][H] 104.1
Formed: Cl-H in Cl 103.0, C-H in Brc1nccs1 114.8
ΔH = 200.7 - 217.8 = -17.1 kcal/mol

Clc1nccs1 + O → Oc1nccs1 + Cl
Broken: C-Cl in Clc1nccs1 93.1, O-H in O 118.6
Formed: C-O in Oc1nccs1 113.1, Cl-H in Cl 103.0
ΔH = 211.7 - 216.1 = -4.4 kcal/mol